Electron affinities of radicals (calculated, gas phase, 298.15 K, machine-learned potential, ±2 kJ/mol)

radical,anion,electron affinity (kJ/mol)
O=C[CH]S,O=C[CH-]S,169.8
O=C[CH]c1ccco1,O=C[CH-]c1ccco1,187.6
O=C[CH]c1cccs1,O=C[CH-]c1cccs1,201.8
O=C[CH]c1ccc(Cl)cc1,O=C[CH-]c1ccc(Cl)cc1,226.1
O=CC[S],O=CC[S-],246.5
O=C[CH]c1ccc(C(F)(F)F)cc1,O=C[CH-]c1ccc(C(F)(F)F)cc1,250.1
O=C[CH]c1ccc([N+](=O)[O-])cc1,O=C[CH-]c1ccc([N+](=O)[O-])cc1,281.7
C#CC(=S)[CH]C(=O)OC,C#CC(=S)[CH-]C(=O)OC,294.3
[C]#CC(=S)CC(=O)OC,[C-]#CC(=S)CC(=O)OC,372.8